Calculated bonds broken and formed (isolated molecules, 298.15 K, bond dissociation enthalpies in kJ/mol, ±2 kJ/mol)

C=CNC(C=C)S(C)(=O)=O + ammonia, N -> C=CN + C=CC(N)S(C)(=O)=O: ΔH 11 kJ/mol
  broken: C-N in C=CNC(C=C)S(C)(=O)=O 414, N-H in ammonia, N 449
  formed: C-N in C=CN 427, N-H in C=CC(N)S(C)(=O)=O 425

C=CNC(C=C)[N+](=O)[O-] + hydrogen fluoride, F -> C=CNC(F)C=C + O=[NH+][O-]: ΔH 46 kJ/mol
  broken: C-N in C=CNC(C=C)[N+](=O)[O-] 176, F-H in hydrogen fluoride, F 570
  formed: C-F in C=CNC(F)C=C 406, N-H in O=[NH+][O-] 294